Deprotonation enthalpies (calculated, isolated molecules, 298.15 K, machine-learned potential, ±0.6 kcal/mol)

CC(=O)C1CCC(=O)C(S(C)(=O)=O)C1

ion formed,atom,deprotonation enthalpy (kcal/mol)
CC(=O)C1CCC(=O)[C-](S(C)(=O)=O)C1,C,337.7
CC(=O)C1C[CH-]C(=O)C(S(C)(=O)=O)C1,C,349.2
[CH2-]C(=O)C1CCC(=O)C(S(C)(=O)=O)C1,C,351.7
CC(=O)[C-]1CCC(=O)C(S(C)(=O)=O)C1,C,354.2
[CH2-]S(=O)(=O)C1CC(C(C)=O)CCC1=O,C,355.4

CC(=O)C1CCC(=O)C([N+](=O)[O-])C1

ion formed,atom,deprotonation enthalpy (kcal/mol)
CC(=O)C1CCC(=O)[C-]([N+](=O)[O-])C1,C,333.8
[CH2-]C(=O)C1CCC(=O)C([N+](=O)[O-])C1,C,347.1
CC(=O)C1C[CH-]C(=O)C([N+](=O)[O-])C1,C,348.1
CC(=O)[C-]1CCC(=O)C([N+](=O)[O-])C1,C,348.4

CC(=O)C1CCC(=O)C(c2ccccc2)C1

ion formed,atom,deprotonation enthalpy (kcal/mol)
CC(=O)C1CCC(=O)[C-](c2ccccc2)C1,C,346.7
[CH2-]C(=O)C1CCC(=O)C(c2ccccc2)C1,C,355.5
CC(=O)[C-]1CCC(=O)C(c2ccccc2)C1,C,356.8
CC(=O)C1C[CH-]C(=O)C(c2ccccc2)C1,C,358.4

CC(=O)C1CCC(=O)CC1

ion formed,atom,deprotonation enthalpy (kcal/mol)
[CH2-]C(=O)C1CCC(=O)CC1,C,358.0
CC(=O)[C-]1CCC(=O)CC1,C,359.1
CC(=O)C1C[CH-]C(=O)CC1,C,364.0

CC(=O)C1CCCCC1=O

ion formed,atom,deprotonation enthalpy (kcal/mol)
CC(=O)[C-]1CCCCC1=O,C,341.6
CC(=O)C1CCC[CH-]C1=O,C,358.2
[CH2-]C(=O)C1CCCCC1=O,C,361.2

CC(=O)NC1CC(Br)CCC1=O

ion formed,atom,deprotonation enthalpy (kcal/mol)
CC(=O)[N-]C1CC(Br)CCC1=O,N,347.7
CC(=O)N[C-]1CC(Br)CCC1=O,C,348.7
CC(=O)NC1CC(Br)C[CH-]C1=O,C,349.5
[CH2-]C(=O)NC1CC(Br)CCC1=O,C,372.5

CC(=O)NC1CC(C(=O)O)CCC1=O

ion formed,atom,deprotonation enthalpy (kcal/mol)
CC(=O)NC1CC(C(=O)[O-])CCC1=O,O,331.1
CC(=O)[N-]C1CC(C(=O)O)CCC1=O,N,350.9
CC(=O)N[C-]1CC(C(=O)O)CCC1=O,C,352.1
CC(=O)NC1CC(C(=O)O)C[CH-]C1=O,C,352.6
CC(=O)NC1C[C-](C(=O)O)CCC1=O,C,356.7
[CH2-]C(=O)NC1CC(C(=O)O)CCC1=O,C,372.6

CC(=O)NC1CC(C(C)=O)CCC1=O

ion formed,atom,deprotonation enthalpy (kcal/mol)
CC(=O)N[C-]1CC(C(C)=O)CCC1=O,C,352.4
CC(=O)[N-]C1CC(C(C)=O)CCC1=O,N,352.7
CC(=O)NC1CC(C(C)=O)C[CH-]C1=O,C,354.6
CC(=O)NC1C[C-](C(C)=O)CCC1=O,C,357.7
[CH2-]C(=O)C1CCC(=O)C(NC(C)=O)C1,C,359.9
[CH2-]C(=O)NC1CC(C(C)=O)CCC1=O,C,368.4

CC(=O)NC1CC(C=O)CCC1=O

ion formed,atom,deprotonation enthalpy (kcal/mol)
CC(=O)N[C-]1CC(C=O)CCC1=O,C,350.3
CC(=O)NC1C[C-](C=O)CCC1=O,C,351.7
CC(=O)NC1CC(C=O)C[CH-]C1=O,C,351.8
CC(=O)[N-]C1CC(C=O)CCC1=O,N,353.9
[CH2-]C(=O)NC1CC(C=O)CCC1=O,C,370.3

CC(=O)NC1CC(Cl)CCC1=O

ion formed,atom,deprotonation enthalpy (kcal/mol)
CC(=O)[N-]C1CC(Cl)CCC1=O,N,348.6
CC(=O)N[C-]1CC(Cl)CCC1=O,C,349.6
CC(=O)NC1CC(Cl)C[CH-]C1=O,C,350.1
[CH2-]C(=O)NC1CC(Cl)CCC1=O,C,370.9